Bonds broken and formed (computed, gas phase, 298.15 K, bond dissociation enthalpies in kcal/mol, ±0.5 kcal/mol)

C#CCP(=O)(O)O + methane, C -> CCP(=O)(O)O + acetylene, C#C: ΔH 4.5 kcal/mol
  broken: C-C in C#CCP(=O)(O)O 123.6, C-H in methane, C 104.7
  formed: C-C in CCP(=O)(O)O 90.6, C-H in acetylene, C#C 133.2

CC(=O)CC(=O)F + hydrogen peroxide, OO -> CC(=O)CO + O=C(O)F: ΔH -65.5 kcal/mol
  broken: C-C in CC(=O)CC(=O)F 88.0, O-O in hydrogen peroxide, OO 50.1
  formed: C-O in CC(=O)CO 90.4, C-O in O=C(O)F 113.2

CCCCCCCBr + bromine, BrBr -> CC(Br)CCCCCBr + hydrogen bromide, Br: ΔH -14.2 kcal/mol
  broken: C-H in CCCCCCCBr 98.7, Br-Br in bromine, BrBr 46.0
  formed: C-Br in CC(Br)CCCCCBr 71.7, H-Br in hydrogen bromide, Br 87.2